## Computed isomers of C8H13NOS (gas phase, 298.15 K, ±0.5 kcal/mol)

isomer: relative enthalpy (kcal/mol)
- CC(=O)[C@H]1CS[C@@H]2CCN[C@@H]21: 23.1
- C=C[C@H](S)N/C=C\CC(C)=O: 52.0
- CCC[C@](N)(O)c1cccs1: 20.3
- CC(=O)N1CC[C@H]2CSC[C@H]21: 9.7
- NC(=O)[C@]12CCC[C@H]1CCS2: 0.0
- C1C[C@H]2CNCO[C@@]23S[C@H]3C1: 36.1
- CC(=O)NCC(=S)C1CCC1: 40.0
- C=C[C@H](NC(C)=O)S/C=C\C: 38.2
- C1C[C@]23CCS[C@H]2OC[C@@H]3N1: 28.8
- C=C[C@H]1CCN(SC)C(=O)C1: 35.0
- CC(=O)[C@H]1SCC[C@@H]2CN[C@@H]21: 44.6
- CC(C)(C)CSC(=O)CC#N: 20.7